## Calculated proton affinities (isolated molecules, 298.15 K, from a machine-learned potential, ±2 kJ/mol)

### COCOC(=O)C(O)C(=O)O

| ion formed | atom | proton affinity (kJ/mol) |
| --- | --- | --- |
| COCOC(=[OH+])C(O)C(=O)O | O | 835 |
| COCOC(=O)C(O)C(O)=[OH+] | O | 827 |
| C[OH+]COC(=O)C(O)C(=O)O | O | 812 |
| COCOC(=O)C([OH2+])C(=O)O | O | 802 |

### COCOC(=O)C(O)C(C)(C)C

| ion formed | atom | proton affinity (kJ/mol) |
| --- | --- | --- |
| COCOC(=[OH+])C(O)C(C)(C)C | O | 852 |
| C[OH+]COC(=O)C(O)C(C)(C)C | O | 809 |

### COCOC(=O)C(O)C=O

| ion formed | atom | proton affinity (kJ/mol) |
| --- | --- | --- |
| COCOC(=[OH+])C(O)C=O | O | 835 |
| C[OH+]COC(=O)C(O)C=O | O | 811 |
| COCOC(=O)C([OH2+])C=O | O | 802 |
| COCOC(=O)C(O)C=[OH+] | O | 801 |
| COC[OH+]C(=O)C(O)C=O | O | 752 |

### COCOC(=O)C(O)CN

| ion formed | atom | proton affinity (kJ/mol) |
| --- | --- | --- |
| COCOC(=O)C(O)C[NH3+] | N | 940 |

### COCOC(=O)C(O)Cc1ccccc1

| ion formed | atom | proton affinity (kJ/mol) |
| --- | --- | --- |
| COCOC(=[OH+])C(O)Cc1ccccc1 | O | 869 |
| COCOC(=O)C([OH2+])Cc1ccccc1 | O | 838 |
| C[OH+]COC(=O)C(O)Cc1ccccc1 | O | 826 |
| COC[OH+]C(=O)C(O)Cc1ccccc1 | O | 789 |

### COCOC(=O)C(O)F

| ion formed | atom | proton affinity (kJ/mol) |
| --- | --- | --- |
| COCOC(=[OH+])C(O)F | O | 801 |
| C[OH+]COC(=O)C(O)F | O | 775 |
| COC[OH+]C(=O)C(O)F | O | 721 |

### COCOC(=O)C(O)N(C)C

| ion formed | atom | proton affinity (kJ/mol) |
| --- | --- | --- |
| COCOC(=O)C(O)[NH+](C)C | N | 945 |
| COCOC(=[OH+])C(O)N(C)C | O | 861 |
| C[OH+]COC(=O)C(O)N(C)C | O | 812 |

### COCOC(=O)C(O)O

| ion formed | atom | proton affinity (kJ/mol) |
| --- | --- | --- |
| COCOC(=[OH+])C(O)O | O | 834 |
| C[OH+]COC(=O)C(O)O | O | 798 |
| COC[OH+]C(=O)C(O)O | O | 749 |